Computed reaction enthalpies from bond strengths (gas phase, 298.15 K, bond dissociation enthalpies in kcal/mol, machine-learned potential, ±0.5 kcal/mol)

NCC(O)C(=O)OCF + [H][H] → O=C(CO)OCF + CN: ΔH -3.6 kcal/mol
  broken: C-C in NCC(O)C(=O)OCF 69.1, H-H in [H][H] 104.1
  formed: C-H in O=C(CO)OCF 84.1, C-H in CN 92.7

NCC(O)C(=O)OCO + Br → O=C(OCO)C(O)Br + CN: ΔH 9.9 kcal/mol
  broken: C-C in NCC(O)C(=O)OCO 70.3, Br-H in Br 87.2
  formed: C-Br in O=C(OCO)C(O)Br 54.9, C-H in CN 92.7